**Conformers (computed, gas phase, atoms numbered as in the SMILES, hydrogens last, machine-learned potential, ±0.4 kJ/mol)**

CC(=O)[C@]12NSC[C@@H]1C[C@H](CN)C[C@H]2C(=O)Oc1nncs1

conformer	shape	relative energy (kJ/mol)
1	C1-C2-C4-N5 -41°; C9-C10-C11-N12 172°; C10-C11-N12-H35 66°; C13-C14-C15-O16 118°; C14-C15-O17-C18 168°; C2 on C4 axial; N5 on C4 equatorial; C7 on C8 equatorial; C11 on C10 equatorial; C15 on C14 axial; hydrogen bond N5-H···O16 2.16 Å	0.0
2	C1-C2-C4-N5 -41°; C9-C10-C11-N12 62°; C10-C11-N12-H35 -169°; C13-C14-C15-O16 116°; C14-C15-O17-C18 -177°; C2 on C4 axial; N5 on C4 equatorial; C7 on C8 equatorial; C11 on C10 equatorial; C15 on C14 axial; hydrogen bond N5-H···O16 2.16 Å	3.6
3	C1-C2-C4-N5 -43°; C9-C10-C11-N12 -67°; C10-C11-N12-H35 -172°; C13-C14-C15-O16 111°; C14-C15-O17-C18 -178°; C2 on C4 axial; N5 on C4 equatorial; C7 on C8 equatorial; C11 on C10 equatorial; C15 on C14 axial; hydrogen bond N5-H···O16 2.19 Å	3.9
4	C1-C2-C4-N5 -46°; C9-C10-C11-N12 -70°; C10-C11-N12-H35 -174°; C13-C14-C15-O16 45°; C14-C15-O17-C18 -176°; hydrogen bond N12-H···O3 2.26 Å	13.5
5	C1-C2-C4-N5 -41°; C9-C10-C11-N12 62°; C10-C11-N12-H35 56°; C13-C14-C15-O16 39°; C14-C15-O17-C18 -172°; C2 on C4 axial; N5 on C4 equatorial; C7 on C8 equatorial; C11 on C10 equatorial; C15 on C14 axial	16.1

C=C[C@H](N/C=C\C#CC)c1ccc(C#N)cc1

conformer	shape	relative energy (kJ/mol)
1	C1-C2-C3-N4 -120°; C2-C3-N4-C5 175°; C3-N4-C5-C6 -151°; C2-C3-C10-C11 -93°	0.0
2	C1-C2-C3-N4 -121°; C2-C3-N4-C5 175°; C3-N4-C5-C6 -150°; C2-C3-C10-C11 -93°	0.0
3	C1-C2-C3-N4 -123°; C2-C3-N4-C5 61°; C3-N4-C5-C6 150°; C2-C3-C10-C11 81°	0.6
4	C1-C2-C3-N4 11°; C2-C3-N4-C5 74°; C3-N4-C5-C6 152°; C2-C3-C10-C11 -121°	3.0
5	C1-C2-C3-N4 -120°; C2-C3-N4-C5 -64°; C3-N4-C5-C6 149°; C2-C3-C10-C11 -20°	4.1

NC[C@H]1CCCO1

conformer	shape	relative energy (kJ/mol)
1	H8-N1-C2-C3 -65°; N1-C2-C3-C4 -55°	0.0
2	H8-N1-C2-C3 -65°; N1-C2-C3-C4 -58°	1.6
3	H8-N1-C2-C3 177°; N1-C2-C3-C4 180°	3.0
4	H8-N1-C2-C3 72°; N1-C2-C3-C4 71°	6.2
5	H8-N1-C2-C3 70°; N1-C2-C3-C4 66°	7.9

18
NC[C@H]1CCCO1 conformer 1, 0.0 kJ/mol
N 0.1312 -1.8070 -1.0606
C 0.1373 -0.5079 -1.7244
C 0.0681 0.5977 -0.6933
C -1.1255 0.4962 0.2756
C -0.4746 0.2217 1.6332
C 0.8991 0.8395 1.4440
O 1.2522 0.5123 0.1084
H 0.9784 -1.8942 -0.5145
H 0.1414 -2.5510 -1.7440
H -0.7420 -0.4360 -2.3665
H 1.0208 -0.3384 -2.3494
H 0.0632 1.5629 -1.2098
H -1.8035 -0.3000 -0.0206
H -1.6744 1.4367 0.2955
H -0.3757 -0.8508 1.7912
H -1.0246 0.6537 2.4671
H 1.6688 0.4369 2.0984
H 0.8598 1.9279 1.5698

18
NC[C@H]1CCCO1 conformer 2, 1.6 kJ/mol
N -2.1364 -0.1071 0.6168
C -1.4432 1.1149 0.2249
C -0.0192 0.8026 -0.1875
C 0.8401 0.1218 0.8674
C 1.8158 -0.6759 0.0097
C 0.9120 -1.1357 -1.1249
O -0.0630 -0.1053 -1.2971
H -2.2112 -0.7089 -0.1932
H -3.0776 0.1050 0.9158
H -1.4155 1.7959 1.0774
H -1.9267 1.6428 -0.6041
H 0.4581 1.7311 -0.5212
H 1.3265 0.8403 1.5242
H 0.2167 -0.5428 1.4640
H 2.2782 -1.5082 0.5360
H 2.6045 -0.0280 -0.3738
H 0.4040 -2.0685 -0.8659
H 1.4371 -1.2740 -2.0687

18
NC[C@H]1CCCO1 conformer 3, 3.0 kJ/mol
N -1.6700 -0.3563 -2.1260
C -1.3367 0.4991 -0.9934
C 0.0709 0.2067 -0.5353
C 0.5493 1.0434 0.6406
C 1.5560 0.1073 1.3002
C 0.8689 -1.2400 1.1315
O 0.1285 -1.1559 -0.0867
H -2.6273 -0.2087 -2.4139
H -1.5903 -1.3235 -1.8385
H -1.3918 1.5414 -1.3138
H -2.0027 0.3751 -0.1303
H 0.7495 0.3135 -1.3879
H -0.2831 1.2436 1.3184
H 0.9779 1.9928 0.3267
H 2.4980 0.1231 0.7520
H 1.7579 0.3466 2.3420
H 1.5654 -2.0738 1.0572
H 0.1795 -1.4342 1.9574

18
NC[C@H]1CCCO1 conformer 4, 6.2 kJ/mol
N 0.4450 2.5285 -0.1091
C 0.3884 1.3447 0.7456
C -0.6111 0.3509 0.1794
C -0.1285 -0.3201 -1.1080
C 0.4532 -1.6354 -0.5952
C -0.5115 -1.9515 0.5325
O -0.7933 -0.6949 1.1406
H -0.3987 3.0766 -0.0004
H 1.2126 3.1258 0.1641
H 0.1132 1.5514 1.7841
H 1.3753 0.8784 0.7565
H -1.5695 0.8578 0.0294
H 0.5819 0.3116 -1.6357
H -0.9684 -0.5208 -1.7731
H 1.4567 -1.4866 -0.1953
H 0.4943 -2.4140 -1.3538
H -0.1064 -2.6086 1.2988
H -1.4332 -2.3938 0.1395

O=C(O[C@H]1CCCC[C@H]2NCCCC[C@H]21)C1CCCC1

conformer	shape	relative energy (kJ/mol)
1	O1-C2-O3-C4 -5°; C2-O3-C4-C5 155°; O1-C2-C16-C17 -23°	0.0
2	O1-C2-O3-C4 -3°; C2-O3-C4-C5 154°; O1-C2-C16-C17 -134°	3.4
3	O1-C2-O3-C4 -3°; C2-O3-C4-C5 78°; O1-C2-C16-C17 119°	5.1
4	O1-C2-O3-C4 -1°; C2-O3-C4-C5 82°; O1-C2-C16-C17 -10°	5.7
5	O1-C2-O3-C4 1°; C2-O3-C4-C5 150°; O1-C2-C16-C17 -102°	6.3